Calculated conformers (gas phase, atoms numbered as in the SMILES, hydrogens last, machine-learned potential, ±0.4 kJ/mol)

C=C[C@@H](O/C=C/C(C)C)c1ccccc1

conformer,shape,ΔE (kJ/mol)
1,C1-C2-C3-O4 -131°; C2-C3-O4-C5 -162°; C3-O4-C5-C6 -5°; C5-C6-C7-C8 118°; C2-C3-C10-C11 94°,0.00
2,C1-C2-C3-O4 1°; C2-C3-O4-C5 -166°; C3-O4-C5-C6 -2°; C5-C6-C7-C8 119°; C2-C3-C10-C11 96°,0.63
3,C1-C2-C3-O4 -132°; C2-C3-O4-C5 -164°; C3-O4-C5-C6 -3°; C5-C6-C7-C8 121°; C2-C3-C10-C11 -84°,2.62
4,C1-C2-C3-O4 125°; C2-C3-O4-C5 -166°; C3-O4-C5-C6 -3°; C5-C6-C7-C8 3°; C2-C3-C10-C11 89°,3.98
5,C1-C2-C3-O4 0°; C2-C3-O4-C5 -173°; C3-O4-C5-C6 -151°; C5-C6-C7-C8 120°; C2-C3-C10-C11 -73°,5.95

C=C[C@@H](O/C=C\C(C)C)c1ccccc1

conformer,shape,ΔE (kJ/mol)
1,C1-C2-C3-O4 -132°; C2-C3-O4-C5 -166°; C3-O4-C5-C6 -151°; C5-C6-C7-C8 -122°; C2-C3-C10-C11 -84°,0.00
2,C1-C2-C3-O4 124°; C2-C3-O4-C5 -171°; C3-O4-C5-C6 -156°; C5-C6-C7-C8 121°; C2-C3-C10-C11 93°,1.55
3,C1-C2-C3-O4 122°; C2-C3-O4-C5 -70°; C3-O4-C5-C6 165°; C5-C6-C7-C8 113°; C2-C3-C10-C11 -129°,2.56
4,C1-C2-C3-O4 124°; C2-C3-O4-C5 -68°; C3-O4-C5-C6 177°; C5-C6-C7-C8 111°; C2-C3-C10-C11 76°,2.68
5,C1-C2-C3-O4 122°; C2-C3-O4-C5 -70°; C3-O4-C5-C6 -171°; C5-C6-C7-C8 -111°; C2-C3-C10-C11 -98°,2.75

CC(=O)CC=C=CC(F)F

conformer,shape,ΔE (kJ/mol)
1,C1-C2-C4-C5 -169°; C2-C4-C5-C6 132°; C6-C7-C8-F9 118°,0.00
2,C1-C2-C4-C5 178°; C2-C4-C5-C6 -128°; C6-C7-C8-F9 -120°,0.28
3,C1-C2-C4-C5 171°; C2-C4-C5-C6 -130°; C6-C7-C8-F9 122°,0.53
4,C1-C2-C4-C5 87°; C2-C4-C5-C6 -113°; C6-C7-C8-F9 119°,2.54

18
CC(=O)CC=C=CC(F)F conformer 1, 0.00 kJ/mol
C -1.624 1.303 -2.557
C -1.477 1.177 -1.064
O -2.429 1.103 -0.322
C -0.051 1.161 -0.540
C 0.029 0.765 0.903
C 0.863 -0.135 1.350
C 1.681 -1.062 1.775
C 1.272 -2.494 1.809
F 2.078 -3.231 0.995
F 1.432 -3.000 3.060
H -1.294 0.376 -3.027
H -2.663 1.488 -2.811
H -0.991 2.103 -2.939
H 0.561 0.510 -1.164
H 0.341 2.175 -0.678
H -0.652 1.247 1.592
H 2.684 -0.835 2.116
H 0.240 -2.650 1.502

18
CC(=O)CC=C=CC(F)F conformer 2, 0.28 kJ/mol
C 1.676 1.755 -2.289
C 0.567 1.587 -1.284
O 0.208 2.486 -0.559
C -0.095 0.219 -1.247
C -1.146 0.117 -0.183
C -1.172 -0.837 0.708
C -1.170 -1.780 1.614
C -0.453 -1.605 2.908
F 0.504 -2.564 3.047
F -1.315 -1.775 3.947
H 1.280 1.625 -3.297
H 2.440 0.992 -2.142
H 2.112 2.743 -2.192
H 0.672 -0.545 -1.115
H -0.533 0.046 -2.236
H -1.907 0.887 -0.155
H -1.686 -2.721 1.467
H 0.019 -0.630 3.008

18
CC(=O)CC=C=CC(F)F conformer 3, 0.53 kJ/mol
C -1.193 -2.060 -2.522
C -0.283 -1.894 -1.334
O 0.143 -2.836 -0.707
C 0.086 -0.463 -0.978
C 0.815 -0.364 0.328
C 0.473 0.464 1.278
C 0.129 1.304 2.220
C 0.697 2.680 2.277
F -0.305 3.601 2.225
F 1.333 2.877 3.463
H -2.158 -1.598 -2.309
H -1.331 -3.115 -2.736
H -0.777 -1.551 -3.392
H -0.812 0.155 -0.975
H 0.713 -0.089 -1.794
H 1.650 -1.036 0.487
H -0.575 1.036 2.997
H 1.397 2.889 1.472

18
CC(=O)CC=C=CC(F)F conformer 4, 2.54 kJ/mol
C 1.423 2.065 -1.258
C 2.031 1.382 -0.064
O 3.226 1.313 0.113
C 1.060 0.738 0.916
C 0.754 -0.663 0.449
C -0.420 -1.041 0.019
C -1.610 -1.410 -0.379
C -2.608 -1.971 0.576
F -3.717 -1.182 0.606
F -3.021 -3.195 0.153
H 0.690 1.410 -1.730
H 2.197 2.342 -1.966
H 0.890 2.957 -0.926
H 0.138 1.314 0.977
H 1.542 0.707 1.892
H 1.573 -1.373 0.445
H -1.921 -1.327 -1.412
H -2.226 -2.066 1.589

C=C[C@@H]([SiH3])C[C@@H](C=C)C(F)F

conformer,shape,ΔE (kJ/mol)
1,C1-C2-C3-Si4 108°; C2-C3-C5-C6 63°; C3-C5-C6-C7 67°; C5-C6-C7-C8 -119°; C5-C6-C9-F10 -59°,0.00
2,C1-C2-C3-Si4 106°; C2-C3-C5-C6 63°; C3-C5-C6-C7 71°; C5-C6-C7-C8 15°; C5-C6-C9-F10 -56°,7.64
3,C1-C2-C3-Si4 106°; C2-C3-C5-C6 58°; C3-C5-C6-C7 60°; C5-C6-C7-C8 102°; C5-C6-C9-F10 65°,7.67
4,C1-C2-C3-Si4 -111°; C2-C3-C5-C6 177°; C3-C5-C6-C7 176°; C5-C6-C7-C8 -121°; C5-C6-C9-F10 70°,11.39
5,C1-C2-C3-Si4 106°; C2-C3-C5-C6 -180°; C3-C5-C6-C7 177°; C5-C6-C7-C8 -121°; C5-C6-C9-F10 69°,11.68